**Enthalpies of homolysis (calculated, isolated molecules, 298.15 K, ±0.5 kcal/mol)**

**C=CCSC=C**

bond  radicals formed     enthalpy of homolysis (kcal/mol)
C-S   [CH2]C=C + C=C[S]   54.0
C-H   C=C[CH]SC=C + [H]   82.3
C-S   C=CC[S] + [CH]=C    86.2
C-C   [CH]=C + [CH2]SC=C  93.9
C-H   C=[C]SCC=C + [H]    103.8
C-H   C=[C]CSC=C + [H]    107.6
C-H   [CH]=CSCC=C + [H]   111.0
C-H   [CH]=CCSC=C + [H]   111.4

**C=CCSC=CB(O)O**

bond  radicals formed          enthalpy of homolysis (kcal/mol)
C-S   [CH2]C=C + OB(O)C=C[S]   53.4
C-H   C=C[CH]SC=CB(O)O + [H]   82.5
C-S   C=CC[S] + [CH]=CB(O)O    86.5
C-C   [CH]=C + [CH2]SC=CB(O)O  94.2
C-H   C=CCS[C]=CB(O)O + [H]    101.4
C-H   C=CCSC=[C]B(O)O + [H]    106.3
C-H   C=[C]CSC=CB(O)O + [H]    107.9
C-H   [CH]=CCSC=CB(O)O + [H]   111.6
O-H   C=CCSC=CB([O])O + [H]    116.7
C-B   [CH]=CSCC=C + O[B]O      118.1
B-O   C=CCSC=C[B]O + [OH]      149.6

**C=CCSC=CC#CC**

bond  radicals formed         enthalpy of homolysis (kcal/mol)
C-S   [CH2]C=C + CC#CC=C[S]   51.6
C-H   C=C[CH]SC=CC#CC + [H]   82.3
C-H   [CH2]C#CC=CSCC=C + [H]  87.5
C-S   C=CC[S] + [CH]=CC#CC    90.1
C-C   [CH]=C + [CH2]SC=CC#CC  94.0
C-H   C=CCSC=[C]C#CC + [H]    101.5
C-H   C=CCS[C]=CC#CC + [H]    105.7
C-H   C=[C]CSC=CC#CC + [H]    107.6
C-H   [CH]=CCSC=CC#CC + [H]   111.4
C-C   [C]#CC=CSCC=C + [CH3]   118.7
C-C   [CH]=CSCC=C + [C]#CC    139.1

**C=CCSC=CC(C)=O**

bond  radicals formed           enthalpy of homolysis (kcal/mol)
C-S   [CH2]C=C + CC(=O)C=C[S]   52.5
C-H   C=C[CH]SC=CC(C)=O + [H]   83.3
C-C   C=CCSC=C[C]=O + [CH3]     83.9
C-S   C=CC[S] + [CH]=CC(C)=O    88.2
C-C   [CH]=C + [CH2]SC=CC(C)=O  94.4
C-H   [CH2]C(=O)C=CSCC=C + [H]  96.0
C-C   [CH]=CSCC=C + C[C]=O      97.7
C-H   C=CCS[C]=CC(C)=O + [H]    104.0
C-H   C=[C]CSC=CC(C)=O + [H]    108.0
C-H   [CH]=CCSC=CC(C)=O + [H]   111.6
C-H   C=CCSC=[C]C(C)=O + [H]    111.8

**C=CCSC=CC(C)C**

bond  radicals formed          enthalpy of homolysis (kcal/mol)
C-S   [CH2]C=C + CC(C)C=C[S]   52.6
C-C   C=CCSC=C[CH]C + [CH3]    72.0
C-H   C=CCSC=C[C](C)C + [H]    80.6
C-H   C=C[CH]SC=CC(C)C + [H]   82.4
C-S   C=CC[S] + [CH]=CC(C)C    87.0
C-C   [CH]=C + [CH2]SC=CC(C)C  93.9
C-C   [CH]=CSCC=C + C[CH]C     99.6
C-H   [CH2]C(C)C=CSCC=C + [H]  102.1
C-H   C=CCS[C]=CC(C)C + [H]    103.1
C-H   C=[C]CSC=CC(C)C + [H]    107.6
C-H   C=CCSC=[C]C(C)C + [H]    107.9
C-H   [CH]=CCSC=CC(C)C + [H]   111.8

**C=CCSC=CC1CO1**

bond  radicals formed          enthalpy of homolysis (kcal/mol)
C-S   [CH2]C=C + [S]C=CC1CO1   53.4
C-H   C=C[CH]SC=CC1CO1 + [H]   83.0
C-S   C=CC[S] + [CH]=CC1CO1    88.2
C-H   C=CCSC=C[C]1CO1 + [H]    92.8
C-C   [CH]=C + [CH2]SC=CC1CO1  94.5
C-H   C=CCSC=CC1[CH]O1 + [H]   103.7
C-H   C=CCS[C]=CC1CO1 + [H]    104.3
C-C   [CH]=CSCC=C + [CH]1CO1   108.2
C-H   C=[C]CSC=CC1CO1 + [H]    109.6
C-H   C=CCSC=[C]C1CO1 + [H]    110.4
C-H   [CH]=CCSC=CC1CO1 + [H]   111.5